# Heats of reaction (calculated, gas phase, 298.15 K, from a machine-learned potential, ±0.9 kcal/mol)

reaction                                                                                                       type                                             heat of reaction (kcal/mol)  Gibbs energy of reaction (kcal/mol)
O=C1OCC(F)C1C1CCC1 + ClCl = O=C1OCC(F)C1(Cl)C1CCC1 + Cl                                                        chlorination of a saturated carbon               -27.8                        -27.0
O=C1OCC(F)C1C1CCC1 + [H][H] = CCC(C)C1C(=O)OCC1F                                                               opening of the four-membered ring with hydrogen  -34.2                        -27.0
O=C1OCC(F)C1C1CCC1 + ClCl = O=C1OCC(F)C1C1CCC1Cl + Cl                                                          chlorination of a saturated carbon               -32.9                        -32.3
O=C1OCC(F)C1C1CCC1 + [H][H] = CCCCC1C(=O)OCC1F                                                                 opening of the four-membered ring with hydrogen  -34.2                        -27.5
O=C1OCC(OC(F)(F)F)C1c1ccco1 + O[N+](=O)[O-] = O=C1OCC(OC(F)(F)F)C1c1occc1[N+](=O)[O-] + O                      nitration of the aromatic ring with nitric acid  -27.7                        -25.6
O=C1OCC(OC(F)(F)F)C1c1ccco1 + ClCl = O=C1OCC(OC(F)(F)F)C1c1occc1Cl + Cl                                        chlorination of the aromatic ring                -25.7                        -25.0
O=C1OCC(OC(F)(F)F)C1c1ccco1 + O[N+](=O)[O-] = O=C1OCC(OC(F)(F)F)C1c1cc([N+](=O)[O-])co1 + O                    nitration of the aromatic ring with nitric acid  -25.8                        -24.3
O=C1OCC(OC(F)(F)F)C1c1ccco1 + ClCl = O=C1OCC(Cl)(OC(F)(F)F)C1c1ccco1 + Cl                                      chlorination of a saturated carbon               -25.6                        -24.3
O=C1OCC(S)C1C(F)(F)F + ClCl = O=C1OCC(S)C1(Cl)C(F)(F)F + Cl                                                    chlorination of a saturated carbon               -22.9                        -21.8
O=C1OCC(S)C1C(F)(F)F + C = CC1C(=O)OCC1S + FC(F)F                                                              exchange of groups with methane                  2.3                          0.5
O=C1OCC(S)C1C(F)(F)F + ClCl = O=C1OC(Cl)C(S)C1C(F)(F)F + Cl                                                    chlorination of a saturated carbon               -29.0                        -28.1
O=C1OCC([N+](=O)[O-])C1CCO + C = CC1C(=O)OCC1[N+](=O)[O-] + CCO                                                exchange of groups with methane                  5.0                          2.2
O=C1OCC([N+](=O)[O-])C1CCO + C = CCC1C(=O)OCC1[N+](=O)[O-] + CO                                                exchange of groups with methane                  7.6                          5.1
O=C1OCC([N+](=O)[O-])C1CCO + ClCl = O=C1OCC([N+](=O)[O-])C1C(Cl)CO + Cl                                        chlorination of a saturated carbon               -28.1                        -27.7
O=C1OCC([N+](=O)[O-])C1CCO + 3 [H][H] = NC1COC(=O)C1CCO + 2 O                                                  reduction of the nitro group with hydrogen       -105.7                       -102.0
O=C1OCC(c2ccc(C(F)(F)F)cc2)C1[SiH3] + ClCl = O=C1OCC(c2ccc(C(F)(F)F)cc2)C1([SiH3])Cl + Cl                      chlorination of a saturated carbon               -25.6                        -24.3
O=C1OCC(c2ccc(C(F)(F)F)cc2)C1[SiH3] + C = Cc1ccc(C2COC(=O)C2[SiH3])cc1 + FC(F)F                                exchange of groups with methane                  4.6                          2.0
O=C1OCC(c2ccc(C(F)(F)F)cc2)C1[SiH3] + O[N+](=O)[O-] = O=C1OCC(c2ccc(C(F)(F)F)cc2[N+](=O)[O-])C1[SiH3] + O      nitration of the aromatic ring with nitric acid  -26.0                        -24.1
O=C1OCC(c2ccc(C(F)(F)F)cc2)C1[SiH3] + ClCl = O=C1OCC(c2ccc(C(F)(F)F)c(Cl)c2)C1[SiH3] + Cl                      chlorination of the aromatic ring                -25.9                        -25.0
O=C1OCC(c2ccc([N+](=O)[O-])cc2)C1CCl + ClCl = O=C1OCC(c2ccc([N+](=O)[O-])cc2Cl)C1CCl + Cl                      chlorination of the aromatic ring                -26.9                        -26.2
O=C1OCC(c2ccc([N+](=O)[O-])cc2)C1CCl + O = O=C1OCC(c2ccc([N+](=O)[O-])cc2)C1CO + Cl                            exchange of chlorine for hydroxyl                3.6                          3.8
O=C1OCC(c2ccc([N+](=O)[O-])cc2)C1CCl + ClCl = O=C1OC(Cl)C(c2ccc([N+](=O)[O-])cc2)C1CCl + Cl                    chlorination of a saturated carbon               -30.4                        -29.7
O=C1OCC(c2ccc([N+](=O)[O-])cc2)C1CCl + O[N+](=O)[O-] = O=C1OCC(c2ccc([N+](=O)[O-])c([N+](=O)[O-])c2)C1CCl + O  nitration of the aromatic ring with nitric acid  -18.2                        -16.7
O=C1OCC(c2ccccc2)C1C(F)(F)F + ClCl = O=C1OCC(Cl)(c2ccccc2)C1C(F)(F)F + Cl                                      chlorination of a saturated carbon               -24.3                        -22.8
O=C1OCC(c2ccccc2)C1C(F)(F)F + ClCl = O=C1OCC(c2ccccc2Cl)C1C(F)(F)F + Cl                                        chlorination of the aromatic ring                -28.7                        -27.6
O=C1OCC(c2ccccc2)C1C(F)(F)F + ClCl = O=C1OC(Cl)C(c2ccccc2)C1C(F)(F)F + Cl                                      chlorination of a saturated carbon               -29.3                        -28.5
O=C1OCC(c2ccccc2)C1C(F)(F)F + O[N+](=O)[O-] = O=C1OCC(c2cccc([N+](=O)[O-])c2)C1C(F)(F)F + O                    nitration of the aromatic ring with nitric acid  -29.3                        -27.6
O=C1OCC(c2ccccc2)C1CF + ClCl = O=C1OCC(c2ccccc2)C1(Cl)CF + Cl                                                  chlorination of a saturated carbon               -27.1                        -26.1
O=C1OCC(c2ccccc2)C1CF + ClCl = O=C1OCC(c2ccc(Cl)cc2)C1CF + Cl                                                  chlorination of the aromatic ring                -28.9                        -28.4
O=C1OCC(c2ccccc2)C1CF + O[N+](=O)[O-] = O=C1OCC(c2cccc([N+](=O)[O-])c2)C1CF + O                                nitration of the aromatic ring with nitric acid  -29.2                        -27.5
O=C1OCC(c2ccccc2)C1CF + ClCl = O=C1OCC(Cl)(c2ccccc2)C1CF + Cl                                                  chlorination of a saturated carbon               -27.0                        -26.0